## Deprotonation enthalpies, computed (isolated molecules, 298.15 K, machine-learned potential, ±2 kJ/mol)

### CCCC(=O)Nc1cccc(C(N)=O)c1

ion formed,atom,deprotonation enthalpy (kJ/mol)
CCCC(=O)[N-]c1cccc(C(N)=O)c1,N,1426.9
CCCC(=O)Nc1cccc(C([NH-])=O)c1,N,1471.2
CC[CH-]C(=O)Nc1cccc(C(N)=O)c1,C,1506.5

### CC(=O)NC1CCN(N(C)C)C1

ion formed,atom,deprotonation enthalpy (kJ/mol)
CC(=O)[N-]C1CCN(N(C)C)C1,N,1491.0
[CH2-]C(=O)NC1CCN(N(C)C)C1,C,1569.9

### CS(=O)(=O)CC(=O)COS(C)(=O)=O

ion formed,atom,deprotonation enthalpy (kJ/mol)
CS(=O)(=O)[CH-]C(=O)COS(C)(=O)=O,C,1365.7
CS(=O)(=O)CC(=O)[CH-]OS(C)(=O)=O,C,1388.8
[CH2-]S(=O)(=O)OCC(=O)CS(C)(=O)=O,C,1457.3
[CH2-]S(=O)(=O)CC(=O)COS(C)(=O)=O,C,1460.1

### O=C(O)N1CCOC(O)C1

ion formed,atom,deprotonation enthalpy (kJ/mol)
O=C([O-])N1CCOC(O)C1,O,1390.8
O=C(O)N1CCOC([O-])C1,O,1490.9